Electron affinities of radicals, computed (gas phase, 298.15 K, ±2 kJ/mol)

radical,anion,electron affinity (kJ/mol)
CN(C)CC=C[CH]C(N)=O,CN(C)CC=C[CH-]C(N)=O,158.0
CN(C)CC=CCC([NH])=O,CN(C)CC=CCC([NH-])=O,285.6
[NH]C(=O)c1ccc(C(=O)O)cc1,[NH-]C(=O)c1ccc(C(=O)O)cc1,321.0
NC(=O)c1ccc(C([O])=O)cc1,NC(=O)c1ccc(C(=O)[O-])cc1,370.9
CC(C)(C1[N]CCC1C(N)=O)C(F)(F)F,CC(C)(C1[N-]CCC1C(N)=O)C(F)(F)F,161.8
CC(C)(C1NCC[C]1C(N)=O)C(F)(F)F,CC(C)(C1NCC[C-]1C(N)=O)C(F)(F)F,182.3
CC(C)(C1NCCC1C([NH])=O)C(F)(F)F,CC(C)(C1NCCC1C([NH-])=O)C(F)(F)F,312.0